# Acidities of NC=CC=CO (calculated, gas phase, 298.15 K, machine-learned potential, ±1.8 kJ/mol)

ion formed,atom,deprotonation enthalpy (kJ/mol)
NC=CC=C[O-],O,1473.3
[NH-]C=CC=CO,N,1489.5